**Isomers of C3H5BN4O4 (calculated, isolated molecules, 298.15 K, from a machine-learned potential, ±0.5 kcal/mol)**

isomer                          relative enthalpy (kcal/mol)
COC(=O)c1nnn(B(O)O)n1           0.0
CC(=O)N(B(O)O)c1nnon1           21.2
O=C(CB(O)O)Nc1nnon1             38.0
O=[N+]([O-])Cc1nnc(B(O)O)[nH]1  51.1